**Calculated electron affinities of radicals (gas phase, 298.15 K, ±0.6 kcal/mol)**

| radical | anion | electron affinity (kcal/mol) |
| --- | --- | --- |
| [CH2]S(=O)(=O)c1c(F)cccc1CO | [CH2-]S(=O)(=O)c1c(F)cccc1CO | 63.3 |
| CS(=O)(=O)c1c(F)cccc1C[O] | CS(=O)(=O)c1c(F)cccc1C[O-] | 62.2 |
| [CH2]S(=O)(=O)c1cccc(C#N)c1C(F)(F)F | [CH2-]S(=O)(=O)c1cccc(C#N)c1C(F)(F)F | 68.5 |
| [CH2]S(=O)(=O)c1cccc(C(=O)O)c1[N+](=O)[O-] | [CH2-]S(=O)(=O)c1cccc(C(=O)O)c1[N+](=O)[O-] | 67.4 |
| CS(=O)(=O)c1cccc(C([O])=O)c1[N+](=O)[O-] | CS(=O)(=O)c1cccc(C(=O)[O-])c1[N+](=O)[O-] | 101.9 |